## Bonds broken and formed (computed, gas phase, 298.15 K, bond dissociation enthalpies in kJ/mol, ±2 kJ/mol)

COc1cncc(CN)c1 + chlorine (ClCl) -> COc1cncc(C(N)Cl)c1 + hydrogen chloride (Cl): ΔH -140.3 kJ/mol
  broken: C-H in COc1cncc(CN)c1 336.3, Cl-Cl in chlorine (ClCl) 242.0
  formed: C-Cl in COc1cncc(C(N)Cl)c1 287.5, H-Cl in hydrogen chloride (Cl) 431.1

COc1cncc(OC(C)=O)c1 + hydrogen chloride (Cl) -> CC(=O)Oc1cncc(Cl)c1 + methanol (CO): ΔH 16.7 kJ/mol
  broken: C-O in COc1cncc(OC(C)=O)c1 426.6, Cl-H in hydrogen chloride (Cl) 431.1
  formed: C-Cl in CC(=O)Oc1cncc(Cl)c1 402.9, O-H in methanol (CO) 438.1

CS(=O)(=O)c1cncc(C(N)=O)c1 + water (O) -> CS(=O)(=O)c1cncc(O)c1 + formamide (NC=O): ΔH 57.4 kJ/mol
  broken: C-C in CS(=O)(=O)c1cncc(C(N)=O)c1 420.3, O-H in water (O) 496.4
  formed: C-O in CS(=O)(=O)c1cncc(O)c1 466.7, C-H in formamide (NC=O) 392.6